Bonds broken and formed, calculated (gas phase, 298.15 K, bond dissociation enthalpies in kcal/mol, ±0.5 kcal/mol)

FC(F)(F)c1cc2ccc(Cl)cc2o1 + Cl -> Clc1ccc2cc(Cl)oc2c1 + FC(F)F; broken C-C in FC(F)(F)c1cc2ccc(Cl)cc2o1 114.6, Cl-H in Cl 103.0; formed C-Cl in Clc1ccc2cc(Cl)oc2c1 101.3, C-H in FC(F)F 106.6; ΔH 217.6 - 207.9 = 9.7 kcal/mol

C=CCCC(N)=O + CCl -> C + C=CCC(Cl)C(N)=O; broken H-C in C=CCCC(N)=O 94.7, C-Cl in CCl 83.6; formed H-C in C 104.7, C-Cl in C=CCC(Cl)C(N)=O 78.8; ΔH 178.3 - 183.5 = -5.2 kcal/mol